Isomers, computed (gas phase, 298.15 K, ±0.2 kcal/mol):

C11H14OS:

| isomer | relative enthalpy (kcal/mol) |
| --- | --- |
| CSC/C(O)=C/c1ccc(C)cc1 | 0.0 |
| CSC/C(O)=C\c1ccc(C)cc1 | 2.0 |

C10H16:

| isomer | relative enthalpy (kcal/mol) |
| --- | --- |
| C=CC/C(=C\CC)C1CC1 | 0.0 |
| C=CC/C(=C/CC)C1CC1 | 0.3 |

C15H21N7:

| isomer | relative enthalpy (kcal/mol) |
| --- | --- |
| CN(c1cc[nH]n1)c1cncc(N[C@@H]2NC[C@@H]3CCC[C@@H]32)n1 | 0.0 |
| CN(c1cc[nH]n1)c1cncc(N[C@@H]2NC[C@H]3CCC[C@H]32)n1 | 1.5 |
| CN(c1cc[nH]n1)c1cncc(N[C@@H]2NC[C@H]3CCC[C@@H]32)n1 | 9.6 |
| CN(c1cc[nH]n1)c1cncc(N[C@@H]2NC[C@@H]3CCC[C@H]32)n1 | 10.2 |

C15H29BFNO4S:

| isomer | relative enthalpy (kcal/mol) |
| --- | --- |
| CC(C)(C)[C@@H]1C[C@@H](S(N)(=O)=O)C[C@@H]2CCC[C@@]2(F)[C@H](B(O)O)C1 | 0.0 |
| CC(C)(C)[C@@H]1C[C@H](S(N)(=O)=O)C[C@@H]2CCC[C@@]2(F)[C@H](B(O)O)C1 | 0.8 |
| CC(C)(C)[C@@H]1C[C@@H](S(N)(=O)=O)C[C@H]2CCC[C@@]2(F)[C@@H](B(O)O)C1 | 3.2 |
| CC(C)(C)[C@@H]1C[C@H](S(N)(=O)=O)C[C@@H]2CCC[C@]2(F)[C@H](B(O)O)C1 | 3.4 |

C11H15NO:

| isomer | relative enthalpy (kcal/mol) |
| --- | --- |
| COC/C=C/c1cccc(CN)c1 | 0.0 |
| COC/C=C\c1cccc(CN)c1 | 1.6 |

C15H17F:

| isomer | relative enthalpy (kcal/mol) |
| --- | --- |
| Fc1ccc([C@@H]2CCC=C[C@H]2C2CC2)cc1 | 0.0 |
| Fc1ccc([C@@H]2CCC=C[C@@H]2C2CC2)cc1 | 1.3 |

C13H26BN3O4S2:

| isomer | relative enthalpy (kcal/mol) |
| --- | --- |
| CC[C@@H]1CCS[C@@H]2C[C@@H](S(=O)(=O)N[C@@H]3C[C@@H](B(O)O)N3)NC[C@H]12 | 0.0 |
| CC[C@@H]1CCS[C@@H]2C[C@@H](S(=O)(=O)N[C@H]3C[C@@H](B(O)O)N3)NC[C@H]12 | 2.1 |
| CC[C@@H]1CCS[C@@H]2C[C@@H](S(=O)(=O)N[C@H]3C[C@@H](B(O)O)N3)NC[C@@H]12 | 5.5 |
| CC[C@@H]1CCS[C@@H]2C[C@H](S(=O)(=O)N[C@@H]3C[C@H](B(O)O)N3)NC[C@H]12 | 9.0 |

C8H16N4O:

| isomer | relative enthalpy (kcal/mol) |
| --- | --- |
| C1NC[C@@]23NCC[C@@H]2NCO[C@@H]3N1 | 0.0 |
| C1NC[C@@]23NCC[C@@H]2NCO[C@H]3N1 | 2.0 |
| C1NC[C@@]23NCC[C@H]2NCO[C@H]3N1 | 5.6 |
| C1NC[C@@]23NCC[C@H]2NCO[C@@H]3N1 | 28.3 |